# Computed vibrations (gas phase, harmonic)

## FC(F)(F)O[C@H]1C[C@@H]1[C@H]1CO1, C6H7F3O2

Harmonic vibrations (cm^-1): 26, 64, 87, 132, 185, 227, 308, 375, 425, 458, 489, 563, 610, 642, 688, 753, 834, 858, 895, 908, 952, 993, 1032, 1065, 1087, 1122, 1127, 1137, 1167, 1181, 1185, 1196, 1232, 1271, 1286, 1311, 1354, 1417, 1454, 1511, 1533, 3116, 3135, 3158, 3186, 3206, 3214, 3257
Zero-point energy: 82.1 kcal/mol
Entropy at 298.15 K (vibrations below 60 cm^-1 counted as 60): 415.8 J/(mol K)
Rotational constants (GHz): 2.125, 0.711, 0.629

## FC(F)(F)O[C@H]1C[C@@H]1c1ccc(C(F)(F)F)cc1, C11H8F6O

Harmonic vibrations (cm^-1): 6, 25, 31, 39, 77, 107, 130, 175, 216, 244, 280, 331, 369, 400, 409, 425, 443, 452, 481, 524, 585, 599, 609, 617, 643, 646, 692, 744, 759, 809, 823, 847, 851, 911, 926, 975, 984, 990, 1021, 1037, 1068, 1094, 1103, 1112, 1136, 1177, 1179, 1206, 1207, 1210, 1226, 1246, 1274, 1310, 1326, 1345, 1360, 1370, 1432, 1453, 1506, 1566, 1628, 1671, 3155, 3180, 3182, 3186, 3191, 3208, 3214, 3252
Zero-point energy: 111.5 kcal/mol
Entropy at 298.15 K (vibrations below 60 cm^-1 counted as 60): 527.0 J/(mol K)
Rotational constants (GHz): 1.059, 0.153, 0.148

## FC(F)(F)c1ccc([C@H]2C[C@@H]2[SiH3])cc1, C10H11F3Si

Harmonic vibrations (cm^-1): 9, 38, 56, 105, 116, 144, 168, 207, 239, 294, 322, 393, 412, 424, 449, 521, 583, 597, 602, 612, 646, 665, 730, 748, 762, 808, 849, 851, 878, 920, 940, 953, 963, 974, 978, 988, 1010, 1035, 1072, 1092, 1111, 1125, 1136, 1175, 1202, 1207, 1210, 1252, 1281, 1334, 1345, 1360, 1414, 1456, 1503, 1564, 1627, 1669, 2240, 2251, 2254, 3137, 3146, 3153, 3181, 3184, 3209, 3211, 3227
Zero-point energy: 114.8 kcal/mol
Entropy at 298.15 K (vibrations below 60 cm^-1 counted as 60): 485.8 J/(mol K)
Rotational constants (GHz): 1.886, 0.222, 0.218

## FC(F)[C@H]1C[C@@H]1CCl, C5H7ClF2

Harmonic vibrations (cm^-1): 56, 85, 123, 184, 252, 366, 382, 436, 531, 670, 746, 817, 866, 902, 959, 978, 1037, 1078, 1085, 1112, 1126, 1141, 1192, 1232, 1254, 1297, 1352, 1396, 1419, 1460, 1495, 1521, 3087, 3104, 3148, 3155, 3178, 3187, 3250
Zero-point energy: 72.4 kcal/mol
Entropy at 298.15 K (vibrations below 60 cm^-1 counted as 60): 380.7 J/(mol K)
Rotational constants (GHz): 3.285, 0.806, 0.752